Conformers of CC(C)c1nccc(C2CC2)n1 (computed, gas phase, atoms numbered as in the SMILES, hydrogens last, ±0.1 kcal/mol):

| conformer | shape | relative energy (kcal/mol) |
| --- | --- | --- |
| 1 | C1-C2-C4-N5 99°; C7-C8-C9-C10 -147° | 0.00 |
| 2 | C1-C2-C4-N5 52°; C7-C8-C9-C10 -145° | 0.02 |
| 3 | C1-C2-C4-N5 118°; C7-C8-C9-C10 34° | 1.76 |
| 4 | C1-C2-C4-N5 61°; C7-C8-C9-C10 35° | 1.83 |